Computed reaction energies (isolated molecules, 298.15 K, ±0.7 kcal/mol)

| reaction | type | heat of reaction (kcal/mol) | ΔG (kcal/mol) | log10 K |
| --- | --- | --- | --- | --- |
| CC(C)(C)C=C(C(F)F)C1CC1 + hydrogen chloride (Cl) = CC(C)(C)C(Cl)C(C(F)F)C1CC1 | addition of hydrogen chloride to the C=C bond | -13.8 | -2.5 | 1.8 |
| CC(C)(C)C=C(C(F)F)C1CC1 + hydrogen bromide (Br) = CC(C)(C)CC(Br)(C(F)F)C1CC1 | addition of hydrogen bromide to the C=C bond | -15.0 | -3.0 | 2.2 |
| CC(C)(C)C=C(C(F)F)C1CC1 + methane (C) = CC(=CC(C)(C)C)C1CC1 + FCF | exchange of groups with methane | 7.4 | 4.9 | -3.6 |
| CC(C)(C)C=C(C(F)F)C1CC1 + bromine (BrBr) = CC(C)(C)C(Br)C(Br)(C(F)F)C1CC1 | addition of bromine to the C=C bond | -20.1 | -6.9 | 5.1 |
| CC(C)(C)C=C(C(F)F)C1CC1 + hydrogen chloride (Cl) = CC(C)(C)CC(Cl)(C(F)F)C1CC1 | addition of hydrogen chloride to the C=C bond | -13.8 | -1.9 | 1.4 |
| CC(C)(C)C=C(C(F)F)C1CC1 + hydrogen bromide (Br) = CC(C)(C)C(Br)C(C(F)F)C1CC1 | addition of hydrogen bromide to the C=C bond | -17.0 | -5.6 | 4.1 |
| CC(C)(C)C=C(C(F)F)C1CC1 + chlorine (ClCl) = CC(C)(C)C=C(C1CC1)C(F)(F)Cl + hydrogen chloride (Cl) | chlorination of a saturated carbon | -28.4 | -27.6 | 20.2 |
| CC(C)(C)C=C(C(F)F)C1CC1 + water (O) = CC(C)(C)CC(O)(C(F)F)C1CC1 | addition of water to the C=C bond | -11.0 | 1.3 | -0.9 |
| CC(=O)C1CCC(C(F)(F)F)C1 + hydrogen cyanide (C#N) = CC(O)(C#N)C1CCC(C(F)(F)F)C1 | addition of hydrogen cyanide to the carbonyl group | -11.4 | 0.7 | -0.5 |
| CC(=O)C1CCC(C(F)(F)F)C1 + methylamine (CN) = CN=C(C)C1CCC(C(F)(F)F)C1 + water (O) | imine formation with methylamine | -0.4 | 0.9 | -0.7 |
| CC(=O)C1CCC(C(F)(F)F)C1 + water (O) = CC(O)(O)C1CCC(C(F)(F)F)C1 | hydration of the carbonyl group | -5.3 | 6.8 | -5.0 |
| CC(=O)C1CCC(C(F)(F)F)C1 + chlorine (ClCl) = CC(=O)C1(Cl)CCC(C(F)(F)F)C1 + hydrogen chloride (Cl) | chlorination of a saturated carbon | -30.7 | -29.5 | 21.6 |
| CC(=O)C1CCC(C(F)(F)F)C1 + methanol (CO) = COC(C)(O)C1CCC(C(F)(F)F)C1 | addition of methanol to the carbonyl group | -9.0 | 5.0 | -3.7 |
| CC(=O)C1CCC(C(F)(F)F)C1 + hydrogen ([H][H]) = CC(O)C1CCC(C(F)(F)F)C1 | hydrogenation of the C=O bond | -14.2 | -4.7 | 3.5 |
| CC(=O)C1CCC(C(F)(F)F)C1 + chlorine (ClCl) = CC(=O)C1CC(C(F)(F)F)CC1Cl + hydrogen chloride (Cl) | chlorination of a saturated carbon | -30.8 | -29.9 | 21.9 |
| CC(=O)C1CCC(C(F)(F)F)C1 + hydroxylamine (NO) = CC(=NO)C1CCC(C(F)(F)F)C1 + water (O) | oxime formation | -10.8 | -9.1 | 6.6 |